Isomers, computed (gas phase, 298.15 K)

**C7H10N2S (±0.2 kcal/mol)**

isomer           enthalpy above the lowest of these (kcal/mol)
NCC/N=C\c1cccs1  5.1
NCC/N=C/c1cccs1  0.0

**C14H19N3O3 (±0.3 kcal/mol)**

isomer                                               enthalpy above the lowest of these (kcal/mol)
CO[C@@H]1C[C@@H]2CNC[C@H](C(=O)Oc3cnccn3)C[C@@H]21   0.9
CO[C@@H]1C[C@@H]2CNC[C@@H](C(=O)Oc3cnccn3)C[C@H]21   0.8
CO[C@@H]1C[C@@H]2CNC[C@H](C(=O)Oc3cnccn3)C[C@H]21    0.8
CO[C@@H]1C[C@@H]2CNC[C@@H](C(=O)Oc3cnccn3)C[C@@H]21  0.0

**C9H12O4 (±0.2 kcal/mol)**

isomer                            enthalpy above the lowest of these (kcal/mol)
O=C(O)C[C@@H]1C=CCC[C@@H]1C(=O)O  0.8
O=C(O)C[C@@H]1C=CCC[C@H]1C(=O)O   0.0

**C11H16F2Si (±0.6 kcal/mol)**

isomer                            enthalpy above the lowest of these (kcal/mol)
C[Si](C)(C)[C@@H](F)Cc1ccc(F)cc1  11.5
C[Si](C)(C)[C@@H](c1ccccc1)C(F)F  0.2
C[Si](C)(C)c1cccc(CC(F)F)c1       0.0
C[Si](C)(C)Cc1cccc(C(F)F)c1       0.0

**C5H7NO4 (±0.2 kcal/mol)**

isomer                     enthalpy above the lowest of these (kcal/mol)
CC(=O)O/C=C/C[N+](=O)[O-]  0.2
CC(=O)O/C=C\C[N+](=O)[O-]  0.0

**C8H15ClO2S (±0.2 kcal/mol)**

isomer                             enthalpy above the lowest of these (kcal/mol)
CS(=O)(=O)[C@]1(Cl)CC[C@H](C)CC1   1.6
CS(=O)(=O)[C@]1(Cl)CC[C@@H](C)CC1  0.0

**C5H7NO2 (±0.4 kcal/mol)**

isomer               enthalpy above the lowest of these (kcal/mol)
CC#CCC(=O)NO         44.4
C=CCC(=O)ON=C        34.7
C=NC(=O)C[C@@H]1CO1  25.7
C#CCOCC(N)=O         24.1
OCCc1cnoc1           21.9
COc1coc(N)c1         11.2
N#CCCOCC=O           9.8
COC(=O)/C=C/C=N      0.0

**C13H12ClNO (±0.3 kcal/mol)**

isomer                        enthalpy above the lowest of these (kcal/mol)
C=C(CO/C=C/CCl)c1ccc(C#N)cc1  0.3
C=C(CO/C=C\CCl)c1ccc(C#N)cc1  0.0